Distorted molecules: computed positions (Å) and forces (kJ/mol/Å, ±0.9); atoms in the order of the SMILES, hydrogens last

**N=C(Br)CCO**

Energy above the relaxed shape: 317.4 kJ/mol

{"atoms": ["N", "C", "Br", "C", "C", "O", "H", "H", "H", "H", "H", "H"],
 "positions": [[-1.123, 0.613, 0.861], [-1.09, 0.101, -0.093], [-2.629, -0.115, -1.201], [0.129, -0.405, -0.793], [1.264, -0.333, 0.23], [1.67, 0.868, 0.517], [-2.276, 0.998, 1.267], [0.281, 0.104, -1.796], [-0.021, -1.554, -1.003], [2.053, -0.884, -0.265], [1.077, -0.846, 1.104], [0.844, 1.256, 1.053]],
 "forces": [[-476.0, 1070.9, 1934.0], [67.2, -856.0, -1742.4], [-130.6, -30.5, -91.0], [-18.2, -231.3, -23.6], [26.1, -302.6, -365.7], [-139.1, 575.7, 264.8], [438.7, -143.2, -149.5], [2.3, -44.8, 139.9], [4.1, 208.3, 16.2], [66.7, -6.3, 1.9], [-111.7, -166.2, 171.4], [270.5, -73.8, -156.0]]}

**C=CC/C=N\C(=O)Cc1ccc(C)cc1**

Energy above the relaxed shape: 664.2 kJ/mol

{"atoms": ["C", "C", "C", "C", "N", "C", "O", "C", "C", "C", "C", "C", "C", "C", "C", "H", "H", "H", "H", "H", "H", "H", "H", "H", "H", "H", "H", "H", "H", "H"],
 "positions": [[-0.753, 1.648, 1.915], [0.44, 1.083, 2.377], [1.589, 0.777, 1.652], [2.053, -0.612, 1.886], [2.582, -1.225, 1.212], [2.81, -1.015, -0.161], [3.699, -0.276, -0.611], [1.846, -1.745, -1.208], [0.479, -1.013, -1.261], [-0.671, -1.575, -0.458], [-1.872, -1.076, -0.438], [-2.029, 0.133, -1.187], [-3.419, 0.84, -1.257], [-0.977, 0.762, -1.889], [0.323, 0.15, -1.804], [-1.6, 1.933, 2.489], [-0.793, 1.482, 0.838], [0.579, 1.472, 3.445], [1.362, 1.051, 0.682], [2.402, 1.582, 1.872], [1.964, -0.889, 3.052], [1.771, -2.841, -0.76], [2.302, -1.745, -2.066], [-0.414, -2.586, 0.285], [-2.645, -1.534, 0.039], [-4.294, 0.028, -1.186], [-3.48, 1.471, -0.213], [-3.453, 1.702, -1.854], [-1.162, 1.67, -2.631], [1.104, 0.498, -2.588]],
 "forces": [[327.6, -280.8, -122.8], [-498.9, 491.4, 450.4], [235.9, 158.3, -10.2], [-1177.1, 1522.6, 1924.5], [1309.8, -1649.7, -1847.9], [65.9, 123.8, -227.5], [-136.6, -143.9, 139.0], [-249.4, -113.0, 723.8], [-30.9, -508.5, 438.5], [601.2, -409.2, 135.9], [-28.5, 340.6, -206.4], [-142.0, 207.6, -145.2], [-8.0, -165.9, 483.8], [-50.2, 6.1, -23.6], [-16.7, 403.2, -493.3], [-18.9, 31.7, 43.2], [-92.0, 51.1, -5.7], [4.0, -152.3, -82.6], [-11.4, -36.8, -256.6], [-84.8, -166.3, 17.2], [-7.2, 33.2, -188.3], [-25.7, 204.4, -120.3], [249.9, 3.0, -456.6], [-67.8, 276.9, -239.6], [-200.3, -86.8, 128.2], [165.8, 218.0, -69.1], [-7.9, -175.2, -173.7], [-39.2, 32.8, -182.4], [35.3, -195.4, 193.5], [-102.0, -20.7, 173.7]]}